# Isomers (calculated, gas phase, 298.15 K)

## C9H15NO (±2 kJ/mol)

isomer: enthalpy above the lowest of these (kJ/mol)
N#CC[C@H](CO)CC1CCC1: 0
CC#C[C@H](CN)CCC(C)=O: 46
CC#C[C@H](CC(C)(C)C)N=O: 253

## C11H10N2O (±1 kJ/mol)

N#C[C@H]1NC(=O)[C@@H]1Cc1ccccc1: 0
N#C[C@H]1NC(=O)[C@H]1Cc1ccccc1: 4

## C11H17N7O3S (±1.3 kJ/mol)

NN[C@H]1SCO[C@]23CCO[C@@H]2[C@H](C(=O)c2nn[nH]n2)CN[C@H]13: 0
NN[C@H]1SCO[C@]23CCO[C@H]2[C@H](C(=O)c2nn[nH]n2)CN[C@@H]13: 9
NN[C@H]1SCO[C@]23CCO[C@@H]2[C@H](C(=O)c2nn[nH]n2)CN[C@@H]13: 79
NN[C@H]1SCO[C@]23CCO[C@@H]2[C@@H](C(=O)c2nn[nH]n2)CN[C@@H]13: 85